# Reaction energies, computed (gas phase, 298.15 K, ±0.4 to 0.9 kcal/mol)

reaction: ΔH (kcal/mol); ΔG (kcal/mol)
ClC=CC1CO1 + C=CC=C (1,3-butadiene) -> ClC1CC=CCC1C1CO1: -42.5; -27.4
ClC=CC1CO1 + O (water) -> OCC(O)C=CCl: -21.7; -11.1
ClC=CC1CO1 + O (water) -> OC(CCl)C1CO1: -12.3; -0.6
ClC=CC1CO1 + ClCl (chlorine) -> ClC=CC1OC1Cl + Cl (hydrogen chloride): -30.2; -29.5
ClC=CCCl + BrBr (bromine) -> ClCC(Br)C(Cl)Br: -24.4; -12.5
ClC=CCCl + C (methane) -> CC=CCl + CCl (chloromethane): 2.1; 0.7
ClC=CCCl + O (water) -> OC(CCl)CCl: -13.3; -1.7
ClC=CCCl + Cl (hydrogen chloride) -> ClCC(Cl)CCl: -15.6; -4.5
ClC=CCc1ccccc1 + O (water) -> OC(Cl)CCc1ccccc1: -14.6; -3.1
ClC=CCc1ccccc1 + C (methane) -> C=CCl (vinyl chloride) + CCc1ccccc1 (ethylbenzene): 5.3; 2.9
ClC=CCc1ccccc1 + ClCl (chlorine) -> ClC=CC(Cl)c1ccccc1 + Cl (hydrogen chloride): -27.9; -27.3
ClC=CCc1ccccc1 + [H][H] (hydrogen) -> ClCCCc1ccccc1: -30.5; -21.6
ClC=Cc1cccs1 + Cl (hydrogen chloride) -> ClC(Cl)Cc1cccs1: -9.7; 0.8
ClC=Cc1cccs1 + ClCl (chlorine) -> ClC=Cc1cc(Cl)cs1 + Cl (hydrogen chloride): -26.8; -26.9
ClC=Cc1cccs1 + Br (hydrogen bromide) -> ClC(Br)Cc1cccs1: -11.2; -0.7
ClC=Cc1cccs1 + ClCl (chlorine) -> ClC=Cc1sccc1Cl + Cl (hydrogen chloride): -27.4; -27.6
ClCC=CCc1ccccc1 + O (water) -> OC(CCCl)Cc1ccccc1: -13.1; -1.5
ClCC=CCc1ccccc1 + Br (hydrogen bromide) -> ClCCC(Br)Cc1ccccc1: -18.9; -7.5
ClCC=CCc1ccccc1 + Br (hydrogen bromide) -> ClCC(Br)CCc1ccccc1: -17.6; -6.2
ClCC=CCc1ccccc1 + BrBr (bromine) -> ClCC(Br)C(Br)Cc1ccccc1: -30.4; -17.9
ClCC=COc1ccccc1 + Br (hydrogen bromide) -> ClCC(Br)COc1ccccc1: -15.5; -4.1
ClCC=COc1ccccc1 + BrBr (bromine) -> ClCC(Br)C(Br)Oc1ccccc1: -27.1; -14.7
ClCC=COc1ccccc1 + O[N+](=O)[O-] (nitric acid) -> O=[N+]([O-])c1cccc(OC=CCCl)c1 + O (water): -29.3; -27.8
ClCC=COc1ccccc1 + O (water) -> OCC=COc1ccccc1 + Cl (hydrogen chloride): 6.1; 6.4
ClCC=Cc1ccccc1 + Br (hydrogen bromide) -> ClCC(Br)Cc1ccccc1: -15.9; -4.1
ClCC=Cc1ccccc1 + Br (hydrogen bromide) -> ClCCC(Br)c1ccccc1: -15.6; -4.2
ClCC=Cc1ccccc1 + O (water) -> OC(CCl)Cc1ccccc1: -10.5; 1.5
ClCC=Cc1ccccc1 + Cl (hydrogen chloride) -> ClCCC(Cl)c1ccccc1: -13.4; -2.0
Clc1ccc(C=CBr)cc1 + O[N+](=O)[O-] (nitric acid) -> O=[N+]([O-])c1cc(Cl)ccc1C=CBr + O (water): -24.8; -22.6
Clc1ccc(C=CBr)cc1 + Cl (hydrogen chloride) -> Clc1ccc(C(Cl)CBr)cc1: -13.8; -2.5
Clc1ccc(C=CBr)cc1 + O[N+](=O)[O-] (nitric acid) -> O=[N+]([O-])c1cc(C=CBr)ccc1Cl + O (water): -22.8; -21.4
Clc1ccc(C=CBr)cc1 + Br (hydrogen bromide) -> Clc1ccc(CC(Br)Br)cc1: -13.3; -1.9
FC(F)(F)C=CCc1ccccc1 + ClCl (chlorine) -> FC(F)(F)C=CCc1ccccc1Cl + Cl (hydrogen chloride): -29.6; -28.7
FC(F)(F)C=CCc1ccccc1 + O[N+](=O)[O-] (nitric acid) -> O=[N+]([O-])c1ccccc1CC=CC(F)(F)F + O (water): -27.2; -25.1
FC(F)(F)C=CCc1ccccc1 + C (methane) -> C=CCc1ccccc1 (allylbenzene) + CC(F)(F)F: 1.3; -0.4
FC(F)(F)C=CCc1ccccc1 + BrBr (bromine) -> FC(F)(F)C(Br)C(Br)Cc1ccccc1: -23.7; -11.4
FC(F)(F)OC=CCl + Br (hydrogen bromide) -> FC(F)(F)OC(Br)CCl: -17.0; -6.0
FC(F)(F)OC=CCl + BrBr (bromine) -> FC(F)(F)OC(Br)C(Cl)Br: -21.8; -9.9
FC(F)(F)OC=CCl + [H][H] (hydrogen) -> FC(F)(F)OCCCl: -31.7; -23.4
FC(F)(F)OC=CCl + Cl (hydrogen chloride) -> FC(F)(F)OC(Cl)CCl: -15.7; -4.8
FC(F)(F)c1ccc(C=CCCl)cc1 + C=CC=C (1,3-butadiene) -> FC(F)(F)c1ccc(C2CC=CCC2CCl)cc1: -39.3; -23.6
FC(F)(F)c1ccc(C=CCCl)cc1 + Br (hydrogen bromide) -> FC(F)(F)c1ccc(C(Br)CCCl)cc1: -15.4; -3.9
FC(F)(F)c1ccc(C=CCCl)cc1 + O (water) -> OC(CCCl)c1ccc(C(F)(F)F)cc1: -9.5; 2.2
FC(F)(F)c1ccc(C=CCCl)cc1 + ClCl (chlorine) -> FC(F)(F)c1ccc(C=CC(Cl)Cl)cc1 + Cl (hydrogen chloride): -26.5; -25.7
FC(F)C=CBr + ClCl (chlorine) -> FC(F)(Cl)C=CBr + Cl (hydrogen chloride): -29.0; -28.2
FC(F)C=CBr + Cl (hydrogen chloride) -> FC(F)CC(Cl)Br: -15.3; -4.4
FC(F)C=CBr + C (methane) -> CC=CBr + FCF: 4.4; 2.6
FC(F)C=CBr + O (water) -> OC(Br)CC(F)F: -16.7; -4.8